# Conformers (computed, gas phase, atoms numbered as in the SMILES, hydrogens last, ±0.1 kcal/mol)

## Sc1cncs1

conformer	shape	energy above the lowest (kcal/mol)
1	H7-S1-C2-C3 -106°	0.00
2	H7-S1-C2-C3 -1°	1.79

9
Sc1cncs1 conformer 1, 0.00 kcal/mol
S -0.676 -0.028 2.378
C -0.263 0.049 0.678
C 0.990 0.076 0.133
N 1.053 0.227 -1.226
C -0.150 0.319 -1.720
S -1.428 0.244 -0.576
H -1.074 -1.307 2.398
H 1.899 -0.011 0.708
H -0.352 0.431 -2.773

9
Sc1cncs1 conformer 2, 1.79 kcal/mol
S -1.363 1.884 0.898
C -0.442 0.482 0.396
C 0.285 0.265 -0.741
N 0.897 -0.960 -0.831
C 0.641 -1.673 0.222
S -0.361 -0.910 1.403
H -1.068 2.606 -0.188
H 0.399 0.978 -1.541
H 1.012 -2.673 0.381

## c1csc(-c2cncs2)c1

conformer	shape	energy above the lowest (kcal/mol)
1	S3-C4-C5-C6 0°	0.00
2	S3-C4-C5-C6 -179°	0.69

15
c1csc(-c2cncs2)c1 conformer 1, 0.00 kcal/mol
C -2.646 0.792 0.232
C -2.449 0.551 1.561
S -0.856 0.012 1.879
C -0.424 0.102 0.212
C 0.910 -0.253 -0.234
C 1.982 -0.685 0.502
N 3.132 -0.947 -0.194
C 2.948 -0.718 -1.461
S 1.373 -0.172 -1.891
C -1.485 0.534 -0.543
H -3.581 1.139 -0.179
H -3.151 0.661 2.369
H 1.970 -0.826 1.573
H 3.709 -0.852 -2.213
H -1.432 0.662 -1.614

15
c1csc(-c2cncs2)c1 conformer 2, 0.69 kcal/mol
C -0.410 0.356 2.685
C -1.670 0.775 2.364
S -1.934 0.736 0.674
C -0.342 0.151 0.369
C 0.125 -0.120 -0.979
C 1.348 -0.599 -1.372
N 1.532 -0.764 -2.719
C 0.457 -0.415 -3.363
S -0.844 0.135 -2.380
C 0.352 -0.001 1.544
H -0.042 0.304 3.698
H -2.455 1.099 3.025
H 2.153 -0.847 -0.698
H 0.358 -0.456 -4.436
H 1.370 -0.356 1.587

## C=Cc1ccc(Br)s1

conformer	shape	energy above the lowest (kcal/mol)
1	C1-C2-C3-C4 180°	0.00
2	C1-C2-C3-C4 0°	1.35

13
C=Cc1ccc(Br)s1 conformer 1, 0.00 kcal/mol
C -1.979 -1.300 1.230
C -1.245 -1.140 0.124
C -0.165 -0.186 -0.053
C 0.600 -0.016 -1.178
C 1.584 1.001 -1.052
C 1.539 1.583 0.179
Br 2.627 2.961 0.810
S 0.320 0.916 1.189
H -1.814 -0.702 2.116
H -2.766 -2.037 1.268
H -1.442 -1.760 -0.743
H 0.458 -0.608 -2.070
H 2.283 1.288 -1.821

13
C=Cc1ccc(Br)s1 conformer 2, 1.35 kcal/mol
C -2.009 0.872 1.375
C -0.676 0.949 1.291
C 0.140 0.254 0.304
C -0.231 -0.588 -0.715
C 0.865 -1.072 -1.474
C 2.054 -0.584 -1.013
Br 3.752 -0.944 -1.698
S 1.854 0.456 0.332
H -2.591 0.268 0.692
H -2.544 1.418 2.136
H -0.141 1.568 2.001
H -1.257 -0.854 -0.917
H 0.785 -1.743 -2.315